Calculated positions (Å), relaxed molecules. Atoms in the order of the SMILES, hydrogens last

C=C/C=C(/C(=O)c1ccc(N)cc1)C(F)F

| atom | x (Å) | y (Å) | z (Å) |
| --- | --- | --- | --- |
| C1 | -2.290 | -3.321 | -0.747 |
| C2 | -2.430 | -2.358 | 0.174 |
| C3 | -1.380 | -1.386 | 0.405 |
| C4 | -1.399 | -0.389 | 1.311 |
| C5 | -0.214 | 0.476 | 1.559 |
| O6 | -0.028 | 0.910 | 2.686 |
| C7 | 0.730 | 0.787 | 0.459 |
| C8 | 2.057 | 1.075 | 0.790 |
| C9 | 2.973 | 1.422 | -0.185 |
| C10 | 2.576 | 1.523 | -1.524 |
| N11 | 3.502 | 1.829 | -2.510 |
| C12 | 1.245 | 1.258 | -1.857 |
| C13 | 0.337 | 0.888 | -0.877 |
| C14 | -2.552 | -0.170 | 2.247 |
| F15 | -3.691 | 0.091 | 1.540 |
| F16 | -2.810 | -1.285 | 2.986 |
| H17 | -1.388 | -3.400 | -1.338 |
| H18 | -3.069 | -4.049 | -0.924 |
| H19 | -3.335 | -2.292 | 0.760 |
| H20 | -0.489 | -1.499 | -0.203 |
| H21 | 2.355 | 1.021 | 1.828 |
| H22 | 4.002 | 1.622 | 0.082 |
| H23 | 3.119 | 2.208 | -3.359 |
| H24 | 4.316 | 2.330 | -2.197 |
| H25 | 0.923 | 1.347 | -2.886 |
| H26 | -0.692 | 0.706 | -1.152 |
| H27 | -2.372 | 0.653 | 2.931 |

COC(=O)[C@@H]1O[C@@H]1Oc1ccccc1

| atom | x (Å) | y (Å) | z (Å) |
| --- | --- | --- | --- |
| C1 | -2.199 | 3.085 | 0.778 |
| O2 | -2.064 | 1.866 | 0.037 |
| C3 | -1.739 | 2.039 | -1.238 |
| O4 | -1.599 | 3.104 | -1.784 |
| C5 | -1.551 | 0.754 | -1.985 |
| O6 | -1.780 | -0.485 | -1.304 |
| C7 | -0.454 | -0.139 | -1.634 |
| O8 | 0.379 | 0.251 | -0.617 |
| C9 | 1.001 | -0.765 | 0.075 |
| C10 | 2.118 | -0.399 | 0.818 |
| C11 | 2.791 | -1.362 | 1.554 |
| C12 | 2.358 | -2.686 | 1.547 |
| C13 | 1.238 | -3.035 | 0.803 |
| C14 | 0.546 | -2.077 | 0.065 |
| H15 | -1.255 | 3.625 | 0.783 |
| H16 | -2.968 | 3.712 | 0.335 |
| H17 | -2.475 | 2.782 | 1.781 |
| H18 | -1.891 | 0.803 | -3.012 |
| H19 | 0.014 | -0.780 | -2.375 |
| H20 | 2.442 | 0.631 | 0.803 |
| H21 | 3.660 | -1.081 | 2.131 |
| H22 | 2.886 | -3.434 | 2.119 |
| H23 | 0.888 | -4.057 | 0.798 |
| H24 | -0.345 | -2.350 | -0.483 |

COc1ccc([C@@H]2C[C@H]2/C=C\CO)cc1

| atom | x (Å) | y (Å) | z (Å) |
| --- | --- | --- | --- |
| C1 | 5.352 | 0.954 | 0.753 |
| O2 | 4.562 | 0.039 | 0.022 |
| C3 | 3.239 | -0.012 | 0.333 |
| C4 | 2.625 | 0.768 | 1.306 |
| C5 | 1.256 | 0.621 | 1.539 |
| C6 | 0.483 | -0.285 | 0.824 |
| C7 | -0.969 | -0.400 | 1.104 |
| C8 | -1.701 | -1.698 | 0.929 |
| C9 | -1.958 | -0.572 | -0.037 |
| C10 | -3.242 | 0.142 | 0.039 |
| C11 | -3.908 | 0.730 | -0.963 |
| C12 | -3.502 | 0.759 | -2.400 |
| O13 | -4.480 | 0.139 | -3.232 |
| C14 | 1.123 | -1.058 | -0.152 |
| C15 | 2.477 | -0.927 | -0.398 |
| H16 | 5.016 | 1.981 | 0.597 |
| H17 | 5.334 | 0.726 | 1.821 |
| H18 | 6.364 | 0.843 | 0.378 |
| H19 | 3.186 | 1.483 | 1.887 |
| H20 | 0.789 | 1.233 | 2.300 |
| H21 | -1.316 | 0.230 | 1.912 |
| H22 | -1.133 | -2.546 | 0.575 |
| H23 | -2.484 | -1.933 | 1.636 |
| H24 | -1.503 | -0.672 | -1.012 |
| H25 | -3.677 | 0.191 | 1.034 |
| H26 | -4.853 | 1.212 | -0.740 |
| H27 | -3.438 | 1.787 | -2.753 |
| H28 | -2.523 | 0.299 | -2.548 |
| H29 | -4.650 | -0.733 | -2.870 |
| H30 | 0.558 | -1.777 | -0.733 |
| H31 | 2.970 | -1.524 | -1.152 |

COCC(=S)OC[SiH3]

| atom | x (Å) | y (Å) | z (Å) |
| --- | --- | --- | --- |
| C1 | 1.838 | 1.595 | 0.960 |
| O2 | 0.670 | 2.107 | 0.355 |
| C3 | -0.487 | 1.731 | 1.050 |
| C4 | -0.794 | 0.245 | 0.974 |
| S5 | -1.397 | -0.611 | 2.220 |
| O6 | -0.544 | -0.214 | -0.246 |
| C7 | -0.806 | -1.605 | -0.519 |
| Si8 | -0.360 | -1.902 | -2.325 |
| H9 | 2.683 | 1.973 | 0.394 |
| H10 | 1.917 | 1.927 | 2.000 |
| H11 | 1.853 | 0.501 | 0.939 |
| H12 | -1.318 | 2.261 | 0.585 |
| H13 | -0.435 | 2.008 | 2.105 |
| H14 | -1.855 | -1.822 | -0.308 |
| H15 | -0.215 | -2.221 | 0.162 |
| H16 | -1.194 | -1.048 | -3.189 |
| H17 | -0.623 | -3.323 | -2.620 |
| H18 | 1.065 | -1.601 | -2.541 |